Geometry (computed, gas phase, Å, at the energy minimum)

48
C18H26N2OS
H -3.27 -4.20 -1.65
C -0.14 -1.47 0.09
C -1.64 -1.76 0.02
O 1.46 3.18 2.05
H -4.38 -1.23 0.31
H -5.05 -2.36 -3.18
C 5.50 4.00 2.89
C 0.53 0.64 1.59
C 0.25 -0.21 -0.68
H -5.57 -1.28 -0.98
H 4.45 0.90 0.84
H 2.62 0.27 1.72
H -3.70 -3.61 -0.04
H -1.84 -2.72 0.48
H -4.94 -3.76 -1.28
H 0.42 -2.33 -0.28
C -3.90 -3.49 -1.10
H -4.29 -0.06 -1.01
H 0.28 1.91 -0.13
H -1.18 1.04 0.35
H 0.08 -0.94 -2.68
H -2.25 -0.29 -2.87
H 0.02 1.15 2.40
C 6.08 2.07 1.57
H -1.60 -2.50 -2.00
C -0.40 -0.18 -2.05
C 4.73 1.76 1.43
C 6.47 3.19 2.30
C -2.15 -1.72 -1.42
N -1.84 -0.40 -1.95
H -4.05 -0.94 -3.41
H 3.38 4.32 3.17
H -2.18 -1.00 0.59
H 1.33 -0.21 -0.82
H -3.37 -2.56 -3.67
S 0.39 -1.16 1.81
C 4.15 3.70 2.74
C -4.52 -1.10 -0.76
C -0.10 0.96 0.24
N 1.94 1.01 1.63
C 2.30 2.29 1.91
H 7.51 3.43 2.41
H 5.79 4.87 3.45
H 6.83 1.45 1.10
C -3.65 -2.06 -1.57
H -0.23 0.79 -2.52
C -4.04 -1.97 -3.05
C 3.76 2.57 2.02

Structure: CC(C)(C)[C@@H]1C[C@@H]2S[C@@H](NC(=O)c3ccccc3)C[C@@H]2CN1

48
C18H26N2OS
C -2.12 1.47 -4.00
H -2.34 -2.23 -0.03
H -0.13 -0.02 3.65
H -3.80 0.98 -5.22
H -1.83 -2.19 -2.36
H 3.72 1.03 3.61
H 2.15 1.44 2.90
H 3.38 0.60 1.94
H -3.59 3.02 -6.63
S 0.40 -2.05 -1.43
H 1.46 -1.43 5.22
H -1.80 4.67 -6.16
C -1.89 3.77 -5.55
C 1.19 -1.13 2.56
C 1.52 -1.32 1.08
H 0.90 -2.12 2.96
H -1.93 0.11 2.18
H 3.93 -1.80 2.36
H -0.32 0.18 -2.66
C -1.15 -0.64 2.01
C 3.50 -1.71 3.35
H 1.28 0.32 5.03
H -0.05 -2.74 0.81
C -1.00 3.55 -4.51
C -0.86 -0.78 0.53
O -3.37 -0.38 -3.18
H 2.32 -2.05 0.96
H 2.82 -0.35 5.51
H 4.30 -1.44 4.03
C 1.95 -0.52 4.87
H -2.80 -0.59 -0.48
H -0.50 0.19 0.17
N -1.23 -0.21 -2.49
N 0.07 -0.19 2.67
H 3.12 -2.69 3.65
C -3.02 1.71 -5.04
C -1.30 -1.46 -1.75
H 1.85 -0.38 0.64
H -0.43 2.26 -2.90
C -2.30 0.22 -3.20
H -1.51 -1.60 2.40
C -2.90 2.85 -5.82
C -1.11 2.40 -3.73
C 0.27 -1.79 0.37
H -0.23 4.27 -4.29
C -1.96 -1.27 -0.38
C 2.94 0.68 2.93
C 2.39 -0.66 3.41

Structure: CC(C)(C)[C@@H]1C[C@@H]2S[C@H](NC(=O)c3ccccc3)C[C@H]2CN1

48
C18H26N2OS
C 4.09 -2.71 0.65
H -0.95 1.90 1.98
C -5.84 1.46 0.56
H 2.70 0.32 -1.84
C 3.76 -1.70 -0.45
H 1.99 1.39 2.39
H 3.51 0.67 0.95
H 0.34 2.95 1.38
H -7.95 1.11 0.62
C -6.89 -0.55 -0.23
H -0.04 0.03 0.60
H 5.80 -1.44 -1.09
H -5.57 -2.06 -1.01
H -3.54 -0.74 -0.62
C -4.59 0.96 0.20
S 0.01 2.06 -1.53
C -4.50 -0.31 -0.37
H -5.88 2.44 1.01
H 4.31 -2.21 1.58
C 1.29 1.25 -0.51
C -6.98 0.71 0.34
C 0.60 0.89 0.80
C -1.10 2.38 -0.11
H 2.49 -3.06 -1.57
H 4.78 -0.05 -1.45
C -3.40 1.82 0.46
H 1.27 -0.21 2.54
C 1.68 0.51 1.82
H 1.78 -1.57 0.32
H 3.25 -3.39 0.81
H 4.96 -3.31 0.36
C 4.98 -0.82 -0.71
H -2.30 0.89 -1.01
N 2.87 -0.08 1.20
H 5.33 -0.35 0.21
H -1.43 3.42 -0.13
H 2.06 2.01 -0.30
C 1.94 0.02 -1.12
H -7.78 -1.14 -0.40
H 3.22 -1.79 -2.57
H 1.19 -0.55 -1.67
C -5.65 -1.07 -0.58
H 4.20 -3.14 -2.00
N -2.26 1.52 -0.22
C -0.28 2.08 1.14
O -3.44 2.75 1.25
C 3.39 -2.46 -1.72
C 2.55 -0.86 0.01

Structure: CC(C)(C)[C@@H]1C[C@H]2S[C@@H](NC(=O)c3ccccc3)C[C@@H]2CN1

38
C14H18N4O2
H 2.95 -4.03 -0.68
H -1.17 -3.14 -0.42
O 2.49 -3.48 -0.03
N 4.30 1.19 1.01
H -2.49 3.01 0.51
C -0.85 0.28 -0.90
C 1.37 -3.04 -0.63
C 1.22 -0.73 0.21
C 0.57 -2.11 0.27
H -0.90 0.87 -1.82
H -3.36 -0.57 0.23
C -1.42 0.82 1.58
H -2.22 -1.25 -1.58
H -2.23 2.68 -1.20
H -0.57 -1.45 -2.12
N 3.23 2.72 -0.06
N 1.16 1.57 -0.58
H 0.70 -2.49 1.29
C 0.58 0.38 -0.42
C -3.26 0.47 -0.07
H 3.11 3.64 -0.45
C -1.18 -1.16 -1.26
H 2.99 -1.39 1.25
C -0.90 -2.13 -0.12
C 2.49 -0.57 0.76
C -1.83 0.99 0.11
H -0.45 1.29 1.77
H -0.84 2.91 -0.14
H -1.51 -1.88 0.74
C 3.08 0.68 0.62
C 2.38 1.66 -0.07
H -2.16 1.31 2.21
H -3.59 0.56 -1.10
N 4.37 2.41 0.59
C -1.84 2.49 -0.20
H -3.94 1.06 0.55
O 1.07 -3.36 -1.75
H -1.35 -0.22 1.88

Structure: CC(C)(C)[C@@H]1CC[C@@H](C(=O)O)c2cc3nn[nH]c3nc21

38
C14H18N4O2
C 0.35 2.68 -1.28
C 0.79 -0.13 0.95
C -1.88 1.97 -0.85
O -2.73 -2.19 0.79
H 3.26 -1.36 -1.20
H -2.96 2.05 -0.95
H -0.19 -2.45 -0.35
O -3.02 -0.95 -1.05
N 0.91 3.67 -2.02
C 0.59 -1.91 -0.87
H -0.42 -1.81 1.62
C 2.19 -2.21 1.03
H 1.45 -2.78 1.60
H 3.34 0.02 -0.10
N 0.94 1.79 -0.50
C -2.65 -1.13 0.23
C 2.67 -0.57 -0.73
H 2.85 -1.72 1.74
H 2.30 0.09 -1.51
C -1.31 1.02 -0.03
H -2.11 -0.65 2.85
N -1.21 3.88 -2.39
C -1.47 -0.07 2.19
C 1.54 -1.19 0.09
H 0.36 -0.93 2.91
H 1.56 0.41 1.50
H 0.12 -1.20 -1.56
N -0.05 4.37 -2.68
C -0.16 -0.81 1.96
H -1.30 0.90 2.66
H 1.87 3.93 -2.13
H -3.11 0.72 1.03
C 0.11 0.93 0.10
H 2.78 -2.92 0.45
H -3.35 -1.81 -1.36
H 1.15 -2.63 -1.47
C -2.18 0.17 0.86
C -1.02 2.82 -1.53

Structure: CC(C)(C)[C@@H]1CC[C@H](C(=O)O)c2cc3nn[nH]c3nc21

45
C14H29NO
C -2.20 0.25 1.01
H -2.15 -0.41 3.06
H 0.24 -1.28 -2.29
H 2.29 -3.01 -0.17
C -1.42 0.10 -0.32
C -1.45 -1.33 -0.92
H -1.28 2.14 1.56
H 2.68 1.28 0.18
H 2.37 -2.22 1.41
C 2.70 -2.16 0.37
H -4.22 -0.07 1.69
H -0.55 -0.16 2.36
N 0.02 0.48 -0.23
C -1.55 -0.53 2.16
H -1.07 2.92 -0.87
H -3.67 -1.32 0.58
C 0.74 -0.82 -0.23
H 3.92 0.16 0.73
H 3.98 -0.86 -1.57
C 2.28 -0.83 -0.26
H 3.79 -2.26 0.35
C 0.01 2.80 -0.99
H 0.33 3.48 -1.79
H -1.90 0.79 -1.01
C 2.85 0.29 0.61
H -1.49 -1.60 1.95
H 0.23 -2.70 -1.25
H -2.13 -1.40 -1.77
C -0.00 -1.64 -1.29
O 0.70 3.19 0.19
C -3.63 -0.25 0.79
H -0.12 1.09 -2.29
C 0.37 1.37 -1.35
C -2.27 1.72 1.41
H 0.66 2.40 0.75
H 0.48 -1.25 0.74
H -4.10 0.28 -0.04
H -2.83 1.83 2.34
H -1.79 -2.05 -0.18
H 2.67 0.11 -2.22
C 2.90 -0.80 -1.66
H 2.57 -1.65 -2.26
H 2.39 0.28 1.60
H -2.78 2.31 0.64
H 1.44 1.34 -1.50

Structure: CC(C)(C)[C@@H]1CC[C@@H](C(C)(C)C)N1CCO